**Computed tautomeric equilibria (isolated molecules, 298.15 K, ±0.5 kcal/mol)**

| tautomer A | tautomer B | ΔH (A to B) (kcal/mol) | ΔG (A to B) (kcal/mol) |
| --- | --- | --- | --- |
| C=C(O)CCOCOCC#CC | CC#CCOCOCCC(C)=O | -11.1 | -11.3 |
| CC#CCOCOCC=C(C)O | CC#CCOCOCCC(C)=O | -8.5 | -8.3 |
| C=C(O)CCOCOC=C(O)O | CC(=O)CCOCOCC(=O)O | -38.5 | -37.4 |
| CC(=O)CCOCOC=C(O)O | CC(=O)CCOCOCC(=O)O | -21.8 | -22.2 |
| C=C(O)CCOCOCC(=O)O | CC(=O)CCOCOCC(=O)O | -13.2 | -12.7 |
| CC(O)=CCOCOC=C(O)O | CC(=O)CCOCOCC(=O)O | -32.7 | -33.1 |